Bond dissociation enthalpies (calculated, isolated molecules, 298.15 K, machine-learned potential, ±0.02 eV):

C=CC1(C)SC1C#N:

bond,radicals formed,bond dissociation enthalpy (eV)
C-C,[CH]=C (vinyl radical) + C[C]1SC1C#N,4.403
C-C,C=C[C]1SC1C#N + [CH3] (methyl radical),3.615
C-C,C=CC1(C)[CH]S1 + [C]#N,5.152
C-H,[CH]=CC1(C)SC1C#N + [H] (hydrogen atom),4.876
C-H,C=[C]C1(C)SC1C#N + [H] (hydrogen atom),4.618
C-H,[CH2]C1(C=C)SC1C#N + [H] (hydrogen atom),4.275
C-H,C=CC1(C)S[C]1C#N + [H] (hydrogen atom),4.111

O=COc1ncncn1:

bond,radicals formed,bond dissociation enthalpy (eV)
C-O,[CH]=O (formyl radical) + [O]c1ncncn1,4.035
C-O,[O]C=O + [c]1ncncn1,4.465
C-H,O=[C]Oc1ncncn1 + [H] (hydrogen atom),4.231
C-H,O=COc1n[c]ncn1 + [H] (hydrogen atom),4.728

CCC(=O)C=CCCN:

bond,radicals formed,bond dissociation enthalpy (eV)
C-C,[CH3] (methyl radical) + [CH2]C(=O)C=CCCN,3.684
C-C,[CH2]C (ethyl radical) + NCCC=C[C]=O,3.608
C-C,CC[C]=O + [CH]=CCCN,4.191
C-C,[CH]=CC(=O)CC + [CH2]CN,4.420
C-C,[CH2]C=CC(=O)CC + [CH2]N,2.843
C-N,[CH2]CC=CC(=O)CC + [NH2] (amino radical),3.751
C-H,[CH2]CC(=O)C=CCCN + [H] (hydrogen atom),4.402
C-H,C[CH]C(=O)C=CCCN + [H] (hydrogen atom),3.944
C-H,CCC(=O)[C]=CCCN + [H] (hydrogen atom),4.721
C-H,CCC(=O)C=[C]CCN + [H] (hydrogen atom),4.648
C-H,CCC(=O)C=C[CH]CN + [H] (hydrogen atom),3.630
C-H,CCC(=O)C=CC[CH]N + [H] (hydrogen atom),4.007
N-H,CCC(=O)C=CCC[NH] + [H] (hydrogen atom),4.356

O=[N+]([O-])CP[SiH3]:

bond,radicals formed,bond dissociation enthalpy (eV)
C-P,[CH2][N+](=O)[O-] + [SiH3][PH],3.031
P-Si,O=[N+]([O-])C[PH] + [SiH3],3.158
C-H,O=[N+]([O-])[CH]P[SiH3] + [H] (hydrogen atom),3.920
P-H,O=[N+]([O-])C[P][SiH3] + [H] (hydrogen atom),3.584
Si-H,O=[N+]([O-])CP[SiH2] + [H] (hydrogen atom),3.868
C-N,O=[N+][O-] + [CH2]P[SiH3],2.390

ClCc1cnns1:

bond,radicals formed,bond dissociation enthalpy (eV)
C-Cl,[Cl] (chlorine atom) + [CH2]c1cnns1,2.979
C-C,[CH2]Cl + [c]1cnns1,4.536
C-H,Cl[CH]c1cnns1 + [H] (hydrogen atom),3.679
C-H,ClCc1[c]nns1 + [H] (hydrogen atom),5.064

NN1C=CC=CC1:

bond,radicals formed,bond dissociation enthalpy (eV)
N-N,[NH2] (amino radical) + C1=CC[N]C=C1,1.884
N-H,[NH]N1C=CC=CC1 + [H] (hydrogen atom),3.382
C-H,NN1[C]=CC=CC1 + [H] (hydrogen atom),4.704
C-H,NN1C=[C]C=CC1 + [H] (hydrogen atom),5.009
C-H,NN1C=C[C]=CC1 + [H] (hydrogen atom),4.830
C-H,NN1C=CC=[C]C1 + [H] (hydrogen atom),4.869
C-H,NN1[CH]C=CC=C1 + [H] (hydrogen atom),3.010

NCCCCl:

bond,radicals formed,bond dissociation enthalpy (eV)
C-N,[NH2] (amino radical) + [CH2]CCCl,3.746
C-C,[CH2]N + [CH2]CCl,3.581
C-C,[CH2]CN + [CH2]Cl,3.881
C-Cl,[CH2]CCN + [Cl] (chlorine atom),3.714
N-H,[NH]CCCCl + [H] (hydrogen atom),4.304
C-H,N[CH]CCCl + [H] (hydrogen atom),3.990
C-H,NC[CH]CCl + [H] (hydrogen atom),4.268
C-H,NCC[CH]Cl + [H] (hydrogen atom),4.234

FC(F)C1CCNCN1:

bond,radicals formed,bond dissociation enthalpy (eV)
C-F,[F] (fluorine atom) + F[CH]C1CCNCN1,5.309
C-C,F[CH]F + [CH]1CCNCN1,3.880
C-H,F[C](F)C1CCNCN1 + [H] (hydrogen atom),4.464
C-H,FC(F)[C]1CCNCN1 + [H] (hydrogen atom),3.960
C-H,FC(F)C1[CH]CNCN1 + [H] (hydrogen atom),4.382
C-H,FC(F)C1C[CH]NCN1 + [H] (hydrogen atom),4.023
N-H,FC(F)C1CC[N]CN1 + [H] (hydrogen atom),4.211
C-H,FC(F)C1CCN[CH]N1 + [H] (hydrogen atom),4.027
N-H,FC(F)C1CCNC[N]1 + [H] (hydrogen atom),4.211